Computed tautomeric equilibria (gas phase, 298.15 K, from a machine-learned potential, ±0.4 kcal/mol)

tautomer A: tautomer B, ΔH (A to B) (kcal/mol), ΔG (A to B) (kcal/mol), B at equilibrium (%)
ON=CCc1cccs1: O=NCCc1cccs1, 15.1, 14.9, <1
C#CC(=O)CC(=C)C: C#CC(O)=CC(=C)C, 4.3, 4.8, <1
C#CC(=O)CC(=C)C: C#CC(=O)C=C(C)C, -3.3, -3.8, >99
C#CC(=O)CC1CC1: C#CC(O)=CC1CC1, 5.9, 5.9, <1